# Reaction enthalpies from bond strengths (calculated, isolated molecules, 298.15 K, bond dissociation enthalpies in kcal/mol, machine-learned potential, ±0.5 kcal/mol)

C=C(C)C(=O)CC=O + chloromethane (CCl) → C=C(C)C(=O)CC(C)=O + hydrogen chloride (Cl); broken C-H in C=C(C)C(=O)CC=O 89.7, C-Cl in chloromethane (CCl) 83.6; formed C-C in C=C(C)C(=O)CC(C)=O 85.9, H-Cl in hydrogen chloride (Cl) 103.0; ΔH 173.3 - 188.9 = -15.6 kcal/mol